Conformers of NS(=O)(=O)CC/C(=N/O)c1onnc1F, computed (isolated molecules, atoms numbered as in the SMILES, hydrogens last, ±0.4 kJ/mol)

conformer,shape,energy above the lowest (kJ/mol)
1,H16-N1-S2-O3 -126°; N1-S2-C5-C6 68°; S2-C5-C6-C7 -68°; C5-C6-C7-N8 123°; C7-N8-O9-H22 -178°,0.0
2,H16-N1-S2-O3 -16°; N1-S2-C5-C6 -50°; S2-C5-C6-C7 -54°; C5-C6-C7-N8 120°; C7-N8-O9-H22 -179°,0.2
3,H16-N1-S2-O3 -129°; N1-S2-C5-C6 176°; S2-C5-C6-C7 61°; C5-C6-C7-N8 -127°; C7-N8-O9-H22 -178°,2.5
4,H16-N1-S2-O3 -123°; N1-S2-C5-C6 -64°; S2-C5-C6-C7 180°; C5-C6-C7-N8 -1°; C7-N8-O9-H22 -180°,2.6
5,H16-N1-S2-O3 -134°; N1-S2-C5-C6 63°; S2-C5-C6-C7 177°; C5-C6-C7-N8 -4°; C7-N8-O9-H22 179°,3.1